# Proton affinities of SCOc1cccc(Br)c1 (calculated, isolated molecules, 298.15 K, ±0.5 kcal/mol)

| ion formed | atom | proton affinity (kcal/mol) |
| --- | --- | --- |
| [SH2+]COc1cccc(Br)c1 | S | 186.0 |
| SC[OH+]c1cccc(Br)c1 | O | 185.5 |